## Bond strengths (calculated, gas phase, 298.15 K, ±0.5 kcal/mol)

### Nc1ccc(C2CCC(S)CC2)cc1

bond: radicals formed; bond dissociation enthalpy (kcal/mol)
C-S: Nc1ccc(C2CC[CH]CC2)cc1 + sulfanyl radical, [SH]; 75.1
S-H: Nc1ccc(C2CCC([S])CC2)cc1 + hydrogen atom, [H]; 87.8
C-H: Nc1ccc([C]2CCC(S)CC2)cc1 + hydrogen atom, [H]; 87.9
N-H: [NH]c1ccc(C2CCC(S)CC2)cc1 + hydrogen atom, [H]; 90.1
C-H: Nc1ccc(C2CC[C](S)CC2)cc1 + hydrogen atom, [H]; 93.2
C-H: Nc1ccc(C2C[CH]C(S)CC2)cc1 + hydrogen atom, [H]; 98.5
C-H: Nc1ccc(C2[CH]CC(S)CC2)cc1 + hydrogen atom, [H]; 98.9
C-C: Nc1cc[c]cc1 + SC1CC[CH]CC1; 102.7
C-N: amino radical, [NH2] + SC1CCC(c2cc[c]cc2)CC1; 104.0
C-H: Nc1c[c]c(C2CCC(S)CC2)cc1 + hydrogen atom, [H]; 111.7
C-H: Nc1[c]cc(C2CCC(S)CC2)cc1 + hydrogen atom, [H]; 113.0

### C=C(C)C1COC(=O)C1

C-H: C=C(C)[C]1COC(=O)C1 + hydrogen atom, [H]; 84.1
C-H: [CH2]C(=C)C1COC(=O)C1 + hydrogen atom, [H]; 88.9
C-H: C=C(C)C1[CH]C(=O)OC1 + hydrogen atom, [H]; 95.6
C-C: C=[C]C + O=C1C[CH]CO1; 96.8
C-H: C=C(C)C1[CH]OC(=O)C1 + hydrogen atom, [H]; 96.8
C-C: C=[C]C1COC(=O)C1 + methyl radical, [CH3]; 99.7
C-H: [CH]=C(C)C1COC(=O)C1 + hydrogen atom, [H]; 111.8